Proton affinities (calculated, gas phase, 298.15 K, from a machine-learned potential, ±2 kJ/mol)

CNC1CC(C)(OC(=O)C2CCCC2)Cc2cncnc21:

ion formed                               atom  proton affinity (kJ/mol)
C[NH2+]C1CC(C)(OC(=O)C2CCCC2)Cc2cncnc21  N     976.3
CNC1CC(C)(OC(=O)C2CCCC2)Cc2cnc[nH+]c21   N     955.5
CNC1CC(C)(OC(=O)C2CCCC2)Cc2c[nH+]cnc21   N     929.6
CNC1CC(C)(OC(=[OH+])C2CCCC2)Cc2cncnc21   O     859.3

CNC1CC(N)(N)CO1:

ion formed            atom  proton affinity (kJ/mol)
C[NH2+]C1CC(N)(N)CO1  N     988.1
CNC1CC(N)([NH3+])CO1  N     969.7

CNC1CC(N)C1:

ion formed        atom  proton affinity (kJ/mol)
C[NH2+]C1CC(N)C1  N     988.2
CNC1CC([NH3+])C1  N     926.0

CNC1CC(OC)C1:

ion formed         atom  proton affinity (kJ/mol)
C[NH2+]C1CC(OC)C1  N     968.8

CNC1CC([N+](=O)[O-])C1:

ion formed                   atom  proton affinity (kJ/mol)
C[NH2+]C1CC([N+](=O)[O-])C1  N     938.3

CNC1CC1NC(C)=O:

ion formed           atom  proton affinity (kJ/mol)
C[NH2+]C1CC1NC(C)=O  N     975.7

CNC1CC2CCCC2C1:

ion formed           atom  proton affinity (kJ/mol)
C[NH2+]C1CC2CCCC2C1  N     962.1

CNC1CCC(Cl)CC1:

ion formed           atom  proton affinity (kJ/mol)
C[NH2+]C1CCC(Cl)CC1  N     949.4

CNC1CCC(F)(C(F)(F)F)CC1:

ion formed                    atom  proton affinity (kJ/mol)
C[NH2+]C1CCC(F)(C(F)(F)F)CC1  N     932.7

CNC1CCC(N(C)c2ccccc2C(C)c2cccnc2)NC1:

ion formed                                 atom  proton affinity (kJ/mol)
CNC1CCC(N(C)c2ccccc2C(C)c2cccnc2)[NH2+]C1  N     1009.4
CNC1CCC([NH+](C)c2ccccc2C(C)c2cccnc2)NC1   N     987.4
C[NH2+]C1CCC(N(C)c2ccccc2C(C)c2cccnc2)NC1  N     974.0
CNC1CCC(N(C)c2ccccc2C(C)c2ccc[nH+]c2)NC1   N     972.6

CNC1CCC(Nc2cn[nH]c2)c2cnccc21:

ion formed                          atom  proton affinity (kJ/mol)
C[NH2+]C1CCC(Nc2cn[nH]c2)c2cnccc21  N     985.3
CNC1CCC([NH2+]c2cn[nH]c2)c2cnccc21  N     982.4
CNC1CCC(Nc2cn[nH]c2)c2c[nH+]ccc21   N     975.5
CNC1CCC(Nc2c[nH][nH+]c2)c2cnccc21   N     931.7